# Conformers, computed (isolated molecules, atoms numbered as in the SMILES, hydrogens last, from a machine-learned potential, ±0.1 kcal/mol)

## CSC/C(Br)=N/O

conformer  shape                                                    ΔE (kcal/mol)
1          C1-S2-C3-C4 66°; S2-C3-C4-Br5 71°; C4-N6-O7-H13 179°     0.00
2          C1-S2-C3-C4 67°; S2-C3-C4-Br5 71°; C4-N6-O7-H13 0°       0.94
3          C1-S2-C3-C4 -92°; S2-C3-C4-Br5 74°; C4-N6-O7-H13 -179°   1.47
4          C1-S2-C3-C4 -175°; S2-C3-C4-Br5 70°; C4-N6-O7-H13 -179°  2.41
5          C1-S2-C3-C4 -98°; S2-C3-C4-Br5 68°; C4-N6-O7-H13 -1°     2.90

## CSC/C(Br)=N\O

conformer  shape                                                    ΔE (kcal/mol)
1          C1-S2-C3-C4 63°; S2-C3-C4-Br5 73°; C4-N6-O7-H13 -177°    0.00
2          C1-S2-C3-C4 -76°; S2-C3-C4-Br5 97°; C4-N6-O7-H13 -180°   1.38
3          C1-S2-C3-C4 -179°; S2-C3-C4-Br5 78°; C4-N6-O7-H13 -180°  2.53

## CSC/C(C=O)=N/O

conformer  shape                                                                                                  ΔE (kcal/mol)
1          C1-S2-C3-C4 -67°; S2-C3-C4-C5 -68°; C3-C4-C5-O6 178°; C4-N7-O8-H15 0°; hydrogen bond O8-H···O6 1.72 Å  0.00
2          C1-S2-C3-C4 73°; S2-C3-C4-C5 78°; C3-C4-C5-O6 12°; C4-N7-O8-H15 179°                                   0.10
3          C1-S2-C3-C4 -106°; S2-C3-C4-C5 73°; C3-C4-C5-O6 12°; C4-N7-O8-H15 -179°                                1.00

## CSC/C(C=O)=N\O

conformer  shape                                                                  ΔE (kcal/mol)
1          C1-S2-C3-C4 68°; S2-C3-C4-C5 80°; C3-C4-C5-O6 7°; C4-N7-O8-H15 -178°   0.00
2          C1-S2-C3-C4 -71°; S2-C3-C4-C5 98°; C3-C4-C5-O6 1°; C4-N7-O8-H15 180°   0.17
3          C1-S2-C3-C4 -76°; S2-C3-C4-C5 98°; C3-C4-C5-O6 0°; C4-N7-O8-H15 -180°  0.17
4          C1-S2-C3-C4 -167°; S2-C3-C4-C5 96°; C3-C4-C5-O6 5°; C4-N7-O8-H15 180°  1.66